A distorted molecule, calculated positions (Å) and forces (meV/Å, ±9). Atoms in the order of the SMILES, hydrogens last

**C=C(CCl)CO/C=C\C(F)(F)F**

Energy above the relaxed shape: 1466 meV

atom x y z Fx Fy Fz
C1 -2.157 0.952 -1.382 -5 -8 21
C2 -1.183 0.051 -1.248 17 13 -6
C3 0.028 0.068 -2.122 18 -10 -5
Cl4 0.085 -1.406 -3.145 -1 5 3
C5 -1.233 -1.014 -0.196 -76 -20 -6
O6 -0.076 -0.953 0.647 53 250 215
C7 -0.049 0.102 1.481 -120 -343 -286
C8 1.074 0.521 2.066 417 -853 219
C9 2.403 -0.092 1.792 608 -1414 275
F10 2.724 -0.063 0.487 -159 -930 1247
F11 2.502 -1.756 2.289 -197 4686 -1420
F12 3.366 0.572 2.444 -664 -1326 -270
H13 -3.017 0.945 -0.727 -5 4 -2
H14 -2.122 1.708 -2.152 -1 4 -13
H15 0.020 0.919 -2.794 2 4 5
H16 0.944 0.061 -1.535 -16 -5 -15
H17 -2.138 -0.921 0.407 7 -3 -5
H18 -1.198 -2.005 -0.641 6 -9 4
H19 -0.998 0.589 1.678 23 54 -39
H20 1.044 1.334 2.771 98 -101 79